**Reaction thermochemistry, computed (isolated molecules, 298.15 K, ±0.4 to 1 kcal/mol)**

reaction	type	ΔH (kcal/mol)
CC(=O)c1cccc(Cc2ccc(C#N)cc2)c1 + C#N ⇌ CC(O)(C#N)c1cccc(Cc2ccc(C#N)cc2)c1	addition of hydrogen cyanide to the carbonyl group	-7.9
CC1(CC#N)OCCO1 + ClCl ⇌ CC1(C(Cl)C#N)OCCO1 + Cl	chlorination of a saturated carbon	-22.3
FCC(F)C(F)F + ClCl ⇌ FCC(F)C(F)(F)Cl + Cl	chlorination of a saturated carbon	-28.3
CN(C)c1cc2cccc(C3CC3)c2[nH]1 + [H][H] ⇌ CCCc1cccc2cc(N(C)C)[nH]c12	opening of the three-membered ring with hydrogen	-35.6
C#CC1CCCCO1 + C ⇌ C#C + CC1CCCCO1	exchange of groups with methane	2.9
CNCCN + C ⇌ CCN + CNC	exchange of groups with methane	5.2